Bond dissociation enthalpies, calculated (gas phase, 298.15 K, ±2 kJ/mol)

**CCc1ncno1**

| bond | radicals formed | bond dissociation enthalpy (kJ/mol) |
| --- | --- | --- |
| C-C | [CH3] (methyl radical) + [CH2]c1ncno1 | 339 |
| C-C | [CH2]C (ethyl radical) + [c]1ncno1 | 475 |
| C-H | [CH2]Cc1ncno1 + [H] (hydrogen atom) | 430 |
| C-H | C[CH]c1ncno1 + [H] (hydrogen atom) | 373 |
| C-H | CCc1n[c]no1 + [H] (hydrogen atom) | 496 |

**COC(=O)c1nc2ccc(OC(C)=O)cc2[nH]1**

| bond | radicals formed | bond dissociation enthalpy (kJ/mol) |
| --- | --- | --- |
| C-O | [CH3] (methyl radical) + CC(=O)Oc1ccc2nc(C([O])=O)[nH]c2c1 | 378 |
| C-O | C[O] (methoxy radical) + CC(=O)Oc1ccc2nc([C]=O)[nH]c2c1 | 427 |
| C-C | CO[C]=O + CC(=O)Oc1ccc2n[c][nH]c2c1 | 462 |
| C-O | COC(=O)c1nc2cc[c]cc2[nH]1 + CC([O])=O | 418 |
| C-O | COC(=O)c1nc2ccc([O])cc2[nH]1 + C[C]=O (acetyl radical) | 308 |
| C-C | COC(=O)c1nc2ccc(O[C]=O)cc2[nH]1 + [CH3] (methyl radical) | 390 |
| C-H | [CH2]OC(=O)c1nc2ccc(OC(C)=O)cc2[nH]1 + [H] (hydrogen atom) | 416 |
| C-H | COC(=O)c1nc2[c]cc(OC(C)=O)cc2[nH]1 + [H] (hydrogen atom) | 481 |
| C-H | COC(=O)c1nc2c[c]c(OC(C)=O)cc2[nH]1 + [H] (hydrogen atom) | 481 |
| C-H | [CH2]C(=O)Oc1ccc2nc(C(=O)OC)[nH]c2c1 + [H] (hydrogen atom) | 412 |
| C-H | COC(=O)c1nc2ccc(OC(C)=O)[c]c2[nH]1 + [H] (hydrogen atom) | 477 |
| N-H | COC(=O)C1=Nc2ccc(OC(C)=O)cc2[N]1 + [H] (hydrogen atom) | 434 |

**CS(=O)(=O)c1ccc(-c2ccccc2)nc1**

| bond | radicals formed | bond dissociation enthalpy (kJ/mol) |
| --- | --- | --- |
| C-S | [CH3] (methyl radical) + O=[S](=O)c1ccc(-c2ccccc2)nc1 | 301 |
| C-S | C[S](=O)=O + [c]1ccc(-c2ccccc2)nc1 | 347 |
| C-C | CS(=O)(=O)c1cc[c]nc1 + [c]1ccccc1 (phenyl radical) | 482 |
| C-H | [CH2]S(=O)(=O)c1ccc(-c2ccccc2)nc1 + [H] (hydrogen atom) | 436 |
| C-H | CS(=O)(=O)c1[c]cc(-c2ccccc2)nc1 + [H] (hydrogen atom) | 476 |
| C-H | CS(=O)(=O)c1c[c]c(-c2ccccc2)nc1 + [H] (hydrogen atom) | 469 |
| C-H | CS(=O)(=O)c1ccc(-c2[c]cccc2)nc1 + [H] (hydrogen atom) | 466 |
| C-H | CS(=O)(=O)c1ccc(-c2c[c]ccc2)nc1 + [H] (hydrogen atom) | 472 |
| C-H | CS(=O)(=O)c1ccc(-c2cc[c]cc2)nc1 + [H] (hydrogen atom) | 473 |
| C-H | CS(=O)(=O)c1[c]nc(-c2ccccc2)cc1 + [H] (hydrogen atom) | 451 |

**COc1ccc(S)nc1**

| bond | radicals formed | bond dissociation enthalpy (kJ/mol) |
| --- | --- | --- |
| C-O | [CH3] (methyl radical) + [O]c1ccc(S)nc1 | 260 |
| C-O | C[O] (methoxy radical) + Sc1cc[c]cn1 | 425 |
| C-S | COc1cc[c]nc1 + [SH] (sulfanyl radical) | 356 |
| C-H | [CH2]Oc1ccc(S)nc1 + [H] (hydrogen atom) | 410 |
| C-H | COc1[c]cc(S)nc1 + [H] (hydrogen atom) | 471 |
| C-H | COc1c[c]c(S)nc1 + [H] (hydrogen atom) | 474 |
| S-H | COc1ccc([S])nc1 + [H] (hydrogen atom) | 348 |
| C-H | COc1[c]nc(S)cc1 + [H] (hydrogen atom) | 445 |